Calculated geometry and vibrations of O=C(Cc1ccc(Cl)cc1)NCc1ccco1, C13H12ClNO2 (gas phase, Å, at the energy minimum)

Frequencies (harmonic, cm-1): 7, 26, 44, 50, 53, 78, 127, 188, 224, 239, 312, 337, 354, 371, 393, 416, 464, 503, 576, 609, 626, 641, 646, 680, 706, 745, 755, 765, 818, 826, 842, 856, 869, 881, 900, 939, 952, 965, 985, 1014, 1036, 1037, 1086, 1110, 1118, 1123, 1170, 1180, 1199, 1219, 1235, 1247, 1281, 1296, 1309, 1320, 1344, 1380, 1423, 1438, 1470, 1479, 1530, 1541, 1550, 1620, 1646, 1646, 1759, 3064, 3084, 3127, 3156, 3176, 3179, 3211, 3213, 3258, 3269, 3289, 3592
Zero-point energy: 141.8 kcal/mol
Entropy at 298.15 K (vibrations below 60 cm^-1 counted as 60): 522.7 J/(mol K)
Rotational constants (GHz): 0.610, 0.338, 0.251

29
C13H12ClNO2
C -2.0834 1.1532 2.0801
C 0.5941 -1.5911 -1.9374
H 0.0511 -1.7497 -2.8664
H -3.1533 -0.7409 1.4675
H -1.3066 -2.8508 1.4384
C 2.1301 0.4006 -1.6310
C 1.2585 2.5563 -1.0590
C 2.3479 1.7413 -1.3241
Cl 1.5155 4.2198 -0.6499
H -0.1729 2.1661 2.6404
O -0.1037 0.1365 2.2422
C -0.0381 2.0587 -1.1042
C 0.8416 -0.1235 -1.6806
C -0.2386 0.7222 -1.4164
H 3.3479 2.1470 -1.2850
C -1.0257 -0.8030 1.8772
C -0.4849 -2.1609 1.6035
H -1.2455 0.3242 -1.4326
H -0.8730 2.7074 -0.8852
H 1.1891 -1.6083 0.4735
H -2.8376 1.9193 2.0999
H 0.1116 -2.5142 2.4427
C -0.7681 1.3180 2.3568
H 1.5421 -2.1272 -1.9912
C -2.2509 -0.2341 1.7600
C -0.2636 -2.1498 -0.8155
H 2.9785 -0.2412 -1.8310
O -1.4124 -2.5124 -0.9810
N 0.3501 -2.1634 0.4084